Geometry, computed (gas phase, Å, at the energy minimum)

**CCOc1cnccc1/C=N\C1CCSCC1, C13H18N2OS**

35
C13H18N2OS
H 2.16 1.39 -2.83
H -0.71 0.35 -2.86
C 1.55 -2.50 -0.40
H -0.16 -0.58 0.51
H -0.98 -2.90 1.08
H -4.10 2.62 1.38
H -2.34 1.68 -2.20
S 1.20 -3.85 0.75
H 2.75 -1.34 0.97
N -3.31 2.16 -0.46
C -2.22 1.80 -1.13
H -1.97 2.32 2.61
C -3.20 2.33 0.85
N 1.12 0.56 1.77
C 1.41 0.67 -3.12
H -0.35 -3.71 2.51
C -2.01 2.15 1.54
H -0.25 2.05 -3.05
C -0.87 1.76 0.86
H 0.69 -2.36 -1.06
H 1.68 -0.31 -2.73
H 1.39 0.61 -4.21
H 2.39 -2.84 -1.01
H -0.45 -1.25 2.87
O 0.15 1.22 -1.20
C 0.36 -1.68 2.27
C 0.72 -0.70 1.16
C 0.41 1.60 1.61
H 1.22 -1.81 2.92
C -0.09 -3.02 1.71
C 1.89 -1.20 0.32
H 2.14 -0.43 -0.41
C 0.05 1.09 -2.61
C -0.98 1.58 -0.53
H 0.74 2.50 2.13

Rotational constants (GHz): 0.608, 0.286, 0.236

**N[C@H](C=O)C(=O)NCCl, C4H7ClN2O2**

16
C4H7ClN2O2
H 0.85 -1.62 -1.04
H 1.84 0.51 -2.00
H -2.34 1.81 1.28
H -0.55 0.14 1.37
C 2.05 0.11 -1.00
O -0.78 0.24 -1.75
C -2.23 1.09 0.48
C -0.37 0.03 -0.63
N -0.96 0.48 0.51
H 1.10 -2.03 1.18
H 2.16 -0.77 1.20
Cl -3.57 -0.10 0.70
H -2.39 1.55 -0.49
O 3.07 0.33 -0.41
N 1.20 -1.04 0.99
C 0.93 -0.74 -0.40

Rotational constants (GHz): 3.375, 0.623, 0.579